A relaxed molecule, computed positions (Å). Atoms in the order of the SMILES, hydrogens last

atom x y z
C1 -0.913 -2.792 -1.986
C2 -0.687 -2.720 -0.678
C3 -0.240 -1.473 0.007
S4 1.514 -1.604 0.540
O5 -1.120 -1.239 1.071
C6 -0.972 0.042 1.688
C7 -1.348 1.152 0.757
C8 -0.521 2.074 0.252
C9 0.953 2.209 0.482
C10 1.735 2.064 -0.823
H11 -1.226 -3.715 -2.452
H12 -0.782 -1.930 -2.626
H13 -0.824 -3.581 -0.035
H14 -0.231 -0.633 -0.694
H15 1.352 -2.748 1.218
H16 -1.652 0.013 2.537
H17 0.046 0.149 2.064
H18 -2.390 1.175 0.460
H19 -0.947 2.808 -0.427
H20 1.153 3.196 0.907
H21 1.307 1.475 1.204
H22 1.604 1.068 -1.246
H23 2.799 2.222 -0.659
H24 1.395 2.789 -1.562

SMILES: C=C[C@H](S)OC/C=C\CC